Computed bonds broken and formed (gas phase, 298.15 K, bond dissociation enthalpies in kcal/mol, from a machine-learned potential, ±0.4 kcal/mol):

OCC=NO + ammonia, N -> NN=CCO + water, O; broken N-O in OCC=NO 62.7, N-H in ammonia, N 107.2; formed N-N in NN=CCO 63.9, O-H in water, O 118.6; ΔH 169.9 - 182.5 = -12.6 kcal/mol

C=CCC1=CCC1 + hydrogen sulfide, S -> C=CCS + C1=CCC1; broken C-C in C=CCC1=CCC1 89.0, S-H in hydrogen sulfide, S 90.9; formed C-S in C=CCS 60.4, C-H in C1=CCC1 111.5; ΔH 179.9 - 171.9 = 8.0 kcal/mol